**Calculated bond dissociation enthalpy by substituent (isolated molecules, 298.15 K, from a machine-learned potential, ±0.6 kcal/mol)**

substituent	molecule	product	bond dissociation enthalpy (kcal/mol)
carbamoyl	CN(C)COc1cccc(C(N)=O)c1	CN(C)COc1cc[c]c(C(N)=O)c1 + [H]	111.8
dimethylamino	CN(C)COc1cccc(N(C)C)c1	CN(C)COc1cc[c]c(N(C)C)c1 + [H]	112.1
methylthio	CSc1cccc(OCN(C)C)c1	CSc1[c]ccc(OCN(C)C)c1 + [H]	112.1
tert-butyl	CN(C)COc1cccc(C(C)(C)C)c1	CN(C)COc1cc[c]c(C(C)(C)C)c1 + [H]	112.2
cyclopropyl	CN(C)COc1cccc(C2CC2)c1	CN(C)COc1cc[c]c(C2CC2)c1 + [H]	112.8
acetyl	CC(=O)c1cccc(OCN(C)C)c1	CC(=O)c1[c]ccc(OCN(C)C)c1 + [H]	112.9
isopropyl	CC(C)c1cccc(OCN(C)C)c1	CC(C)c1[c]ccc(OCN(C)C)c1 + [H]	112.9
ethyl	CCc1cccc(OCN(C)C)c1	CCc1[c]ccc(OCN(C)C)c1 + [H]	113.5
methyl	Cc1cccc(OCN(C)C)c1	Cc1[c]ccc(OCN(C)C)c1 + [H]	113.5
phenyl	CN(C)COc1cccc(-c2ccccc2)c1	CN(C)COc1cc[c]c(-c2ccccc2)c1 + [H]	113.5
aminomethyl	CN(C)COc1cccc(CN)c1	CN(C)COc1cc[c]c(CN)c1 + [H]	113.5
benzyl	CN(C)COc1cccc(Cc2ccccc2)c1	CN(C)COc1cc[c]c(Cc2ccccc2)c1 + [H]	113.6
methoxy	COc1cccc(OCN(C)C)c1	COc1[c]ccc(OCN(C)C)c1 + [H]	113.6
H	CN(C)COc1ccccc1	CN(C)COc1cc[c]cc1 + [H]	113.7
hydroxymethyl	CN(C)COc1cccc(CO)c1	CN(C)COc1cc[c]c(CO)c1 + [H]	113.7
mercapto	CN(C)COc1cccc(S)c1	CN(C)COc1cc[c]c(S)c1 + [H]	113.9
vinyl	C=Cc1cccc(OCN(C)C)c1	C=Cc1[c]ccc(OCN(C)C)c1 + [H]	113.9
acetamido	CC(=O)Nc1cccc(OCN(C)C)c1	CC(=O)Nc1[c]ccc(OCN(C)C)c1 + [H]	114.0
amino	CN(C)COc1cccc(N)c1	CN(C)COc1cc[c]c(N)c1 + [H]	114.2
hydroxy	CN(C)COc1cccc(O)c1	CN(C)COc1cc[c]c(O)c1 + [H]	114.3
formyl	CN(C)COc1cccc(C=O)c1	CN(C)COc1cc[c]c(C=O)c1 + [H]	114.4
methoxycarbonyl	COC(=O)c1cccc(OCN(C)C)c1	COC(=O)c1[c]ccc(OCN(C)C)c1 + [H]	114.7
carboxy	CN(C)COc1cccc(C(=O)O)c1	CN(C)COc1cc[c]c(C(=O)O)c1 + [H]	114.8
ethynyl	C#Cc1cccc(OCN(C)C)c1	C#Cc1[c]ccc(OCN(C)C)c1 + [H]	114.9
acetoxy	CC(=O)Oc1cccc(OCN(C)C)c1	CC(=O)Oc1[c]ccc(OCN(C)C)c1 + [H]	115.0
bromo	CN(C)COc1cccc(Br)c1	CN(C)COc1cc[c]c(Br)c1 + [H]	115.0
trifluoromethyl	CN(C)COc1cccc(C(F)(F)F)c1	CN(C)COc1cc[c]c(C(F)(F)F)c1 + [H]	115.1
methylsulfonyl	CN(C)COc1cccc(S(C)(=O)=O)c1	CN(C)COc1cc[c]c(S(C)(=O)=O)c1 + [H]	115.4
chloro	CN(C)COc1cccc(Cl)c1	CN(C)COc1cc[c]c(Cl)c1 + [H]	115.4
cyano	CN(C)COc1cccc(C#N)c1	CN(C)COc1cc[c]c(C#N)c1 + [H]	115.5
fluoro	CN(C)COc1cccc(F)c1	CN(C)COc1cc[c]c(F)c1 + [H]	116.2
nitro	CN(C)COc1cccc([N+](=O)[O-])c1	CN(C)COc1cc[c]c([N+](=O)[O-])c1 + [H]	116.4